Calculated heats of reaction (gas phase, 298.15 K, ±3 kJ/mol):

reaction	type	heat of reaction (kJ/mol)
C=CCCCCc1ccccc1 + ClCl (chlorine) = C=CCCCC(Cl)c1ccccc1 + Cl (hydrogen chloride)	chlorination of a saturated carbon	-127.0
C=CCCCCc1ccccc1 + [H][H] (hydrogen) = CCCCCCc1ccccc1	hydrogenation of the C=C bond	-125.9
C=CCCCCc1ccccc1 + C=CC=C (1,3-butadiene) = C1=CCC(CCCCc2ccccc2)CC1	Diels-Alder reaction with 1,3-butadiene	-165.5
C=CCCCCc1ccccc1 + ClCl (chlorine) = C=CCCCCc1ccccc1Cl + Cl (hydrogen chloride)	chlorination of the aromatic ring	-126.0
CC(=O)Oc1nccc(C2CC2)n1 + ClCl (chlorine) = CC(=O)Oc1nccc(C2(Cl)CC2)n1 + Cl (hydrogen chloride)	chlorination of a saturated carbon	-115.4
CC(=O)Oc1nccc(C2CC2)n1 + ClCl (chlorine) = CC(=O)Oc1nccc(C2CC2Cl)n1 + Cl (hydrogen chloride)	chlorination of a saturated carbon	-115.9
CC(=O)Oc1nccc(C2CC2)n1 + C (methane) = CC (ethane) + O=COc1nccc(C2CC2)n1	exchange of groups with methane	44.1
CC(=O)Oc1nccc(C2CC2)n1 + [H][H] (hydrogen) = CCCc1ccnc(OC(C)=O)n1	opening of the three-membered ring with hydrogen	-141.1